**Geometry, calculated (isolated molecules, Å, at the energy minimum)**

24
C6H11BF2O4
O -0.21 -0.06 0.37
H 1.06 1.75 1.88
C -0.41 1.38 0.36
F -3.89 1.23 1.61
C -1.61 1.62 1.26
F -3.20 1.51 -0.45
O 2.36 -3.85 -0.82
H -0.22 -2.49 -1.16
C 0.83 2.07 0.86
O 0.87 0.10 -1.59
H -0.63 1.68 -0.66
C 0.46 -0.58 -0.67
H -1.40 1.23 2.26
H 3.16 -4.12 -1.29
H -1.79 2.69 1.34
B 1.95 -2.61 -1.21
H 0.46 -2.40 0.45
H -2.79 -0.10 0.62
H 0.68 3.15 0.87
O 2.66 -1.92 -2.13
H 2.24 -1.06 -2.30
H 1.68 1.85 0.22
C -2.86 0.98 0.75
C 0.61 -2.06 -0.58

Structure: C[C@H](CC(F)F)OC(=O)CB(O)O

32
C10H18F2O2
O -1.83 -1.04 0.30
H -0.49 2.05 -2.90
C -0.05 2.88 -1.00
C -1.02 2.25 -1.97
H 0.80 -1.32 3.51
C 0.48 -1.67 0.06
C 1.51 0.22 1.38
H -2.16 1.17 -0.50
C 1.17 -1.27 1.38
C -0.76 -0.87 -0.22
H 3.13 -1.87 0.64
H 0.82 2.26 -0.78
C -2.56 0.32 -2.43
H 0.19 -2.72 0.12
H -2.98 -0.59 -2.01
F 0.40 4.06 -1.51
C -1.63 0.97 -1.43
H -0.66 -1.05 2.54
H 2.25 -3.15 1.49
H -2.02 0.08 -3.34
H 3.00 -1.83 2.40
H 0.06 -2.66 2.62
O -0.52 0.09 -1.14
H 1.18 -1.55 -0.76
H 2.13 0.48 0.51
H -3.38 1.00 -2.68
C 2.47 -2.08 1.48
H -1.81 2.97 -2.17
F -0.67 3.16 0.17
C 0.28 -1.59 2.58
H 2.06 0.48 2.28
H 0.61 0.83 1.35

Structure: C[C@H](CC(F)F)OC(=O)CC(C)(C)C

25
C7H13F2NO2
C -0.47 -0.72 -2.92
N 0.70 -2.07 3.00
H -1.57 -0.49 -1.08
H -0.08 1.90 -2.28
C -0.72 -0.04 -1.59
H -0.27 -1.97 2.75
O 0.45 -0.28 -0.79
H 2.38 -0.86 3.20
H 0.72 -2.28 3.99
C 1.39 -0.81 2.74
F -0.01 2.39 0.19
C 0.27 -0.42 0.53
H -1.82 1.59 -2.40
O -0.82 -0.39 1.06
H 0.88 0.06 3.15
F -1.62 3.47 -0.81
H -0.32 -1.79 -2.77
C -1.18 2.22 -0.50
H 2.18 0.26 1.03
H 2.07 -1.48 0.81
H -1.90 1.76 0.18
H 0.42 -0.31 -3.39
H -1.32 -0.58 -3.58
C 1.57 -0.62 1.25
C -0.94 1.45 -1.77

Structure: C[C@H](CC(F)F)OC(=O)CCN

30
C12H13F3O2
H 1.06 1.53 -3.43
C -0.93 -0.75 -1.47
C -0.22 1.51 -1.70
C -0.52 -2.08 -0.88
H -0.20 2.77 -3.44
O 0.08 0.13 -1.37
H -1.26 1.69 -1.46
H 0.53 3.40 -1.02
H 0.36 -2.44 -1.41
H -1.76 -1.12 3.52
F 0.59 -1.30 4.56
H -2.26 -1.50 1.11
C 0.44 2.10 0.65
H 1.74 2.10 -1.03
C 0.33 -1.50 3.27
H -1.34 -2.77 -1.05
H 1.88 -2.26 0.39
C -0.98 -1.38 2.82
H 2.37 -1.90 2.80
F 1.28 2.88 1.38
C 0.02 1.74 -3.18
C 0.69 2.34 -0.82
C 1.37 -1.82 2.41
H 0.58 1.07 0.96
C 1.08 -2.02 1.07
C -0.22 -1.92 0.59
O -2.01 -0.49 -1.93
F -0.83 2.47 0.96
C -1.25 -1.59 1.48
H -0.63 1.09 -3.77

Structure: C[C@H](CC(F)F)OC(=O)Cc1ccc(F)cc1

24
C7H11NO5
H 2.04 3.87 1.41
O 1.27 2.25 0.01
H 1.60 0.51 -1.00
O 1.34 -2.50 -1.93
O -2.02 1.34 -0.04
H -0.59 0.09 -1.89
H -1.14 2.69 1.97
C 0.77 2.55 1.06
C -0.86 -2.55 0.34
H -1.39 -2.65 1.29
C -1.12 0.99 0.68
C -1.11 -1.18 -0.25
N 1.89 -0.39 -1.36
H -2.17 -0.99 -0.34
O -0.58 -0.23 0.71
O 1.26 3.51 1.85
H 2.86 -0.65 -1.29
H 0.20 -2.72 0.51
C -0.46 -0.96 -1.61
C 1.00 -1.36 -1.65
H -0.13 1.36 2.56
H -0.98 -1.58 -2.34
H -1.21 -3.32 -0.35
C -0.45 1.91 1.67

Structure: C[C@H](CC(N)=O)OC(=O)CC(=O)O

21
C6H10ClNO3
H 1.14 0.30 -1.73
H -1.15 1.41 -1.16
H 0.26 0.66 1.43
C -0.53 1.68 -0.30
C 0.37 -1.67 0.58
O -0.15 -0.66 -0.10
C -0.51 0.52 0.68
C -1.86 0.30 1.33
Cl 1.53 -2.38 -1.81
H 2.43 1.44 -1.85
C 0.85 2.11 -0.77
C 0.69 -2.85 -0.32
H -2.13 1.18 1.91
O 0.55 -1.70 1.77
H -2.62 0.15 0.56
H -0.97 2.55 0.19
H -1.83 -0.56 1.99
H 1.33 -3.53 0.23
N 1.48 1.24 -1.61
O 1.35 3.16 -0.42
H -0.23 -3.35 -0.60

Structure: C[C@H](CC(N)=O)OC(=O)CCl